# Geometry (computed, gas phase, Å, at the energy minimum)

42
C12H20N6O3S
H 1.980 3.597 3.652
C -0.519 1.063 1.634
C 2.081 -2.863 -2.296
H 2.000 0.355 -1.888
O -4.613 0.500 2.360
N 0.141 0.295 0.658
H -1.457 0.796 -2.138
C 2.938 -1.160 -0.683
C 1.730 -0.311 -1.058
N 1.625 2.745 4.072
N -2.399 1.910 2.716
H 1.788 -3.564 -1.512
H 2.003 1.778 2.262
C 0.066 1.729 2.694
C 0.924 -1.922 -2.571
H -2.949 1.673 -1.715
H 4.119 -2.738 -1.572
H -1.467 1.923 -0.775
C 1.326 0.590 0.092
C -2.911 0.508 0.820
C 3.305 -2.069 -1.851
C -2.055 1.183 -1.314
N 1.384 1.771 3.071
N -4.122 0.181 1.116
N -2.410 0.076 -0.428
H 0.008 -2.463 -2.797
S -1.154 2.479 3.633
H 2.296 -3.442 -3.196
H 1.161 -1.269 -3.420
O 2.078 1.497 0.444
H -0.457 -0.341 0.138
H 2.678 -1.760 0.192
H -3.983 1.117 2.784
H 3.663 -1.458 -2.684
H -2.689 -1.246 -1.989
H -4.199 -0.478 -1.438
H 3.761 -0.501 -0.410
O 0.628 -1.116 -1.436
C -3.242 -0.900 -1.116
H 2.329 2.381 4.699
H -3.448 -1.736 -0.455
C -1.940 1.189 1.703

Structure: CN(C)/C(=N/O)c1nsc(NN)c1NC(=O)[C@H]1CCCCO1

39
C15H17N3O3S
H -2.184 -6.344 -1.234
S -3.370 -4.476 -1.048
C -1.860 1.825 0.672
C -2.579 -2.405 0.540
H -3.331 -2.757 1.230
H 1.142 1.691 2.173
H 0.095 -1.167 -1.968
H 0.851 2.618 -1.262
O -4.550 -4.409 -0.247
C 1.824 2.513 -0.798
H -1.932 -0.770 1.769
H 2.498 4.473 -1.387
C -1.801 -1.293 0.831
H -1.778 2.798 0.178
C 0.041 0.318 0.245
C -1.441 -2.626 -1.589
C 0.233 2.190 1.854
O -3.420 -4.598 -2.469
H -1.331 -3.141 -2.532
C 2.741 3.553 -0.875
N -0.543 1.314 1.003
N -2.471 -5.731 -0.485
N 1.265 0.221 -0.140
H 0.507 3.128 1.363
C -0.837 -0.846 -0.073
C 4.332 2.226 0.346
H -2.379 1.144 0.005
C 2.143 1.318 -0.145
C -2.390 -3.062 -0.670
H 3.682 0.248 0.880
H -2.456 1.953 1.578
H -2.940 -6.214 0.267
C 3.417 1.181 0.403
C -0.660 -1.520 -1.281
H 5.687 4.233 0.029
C 3.994 3.414 -0.292
H 5.314 2.109 0.788
H -0.371 2.421 2.733
O 4.857 4.471 -0.389

Structure: CN(C)/C(=N\c1ccc(O)cc1)c1ccc(S(N)(=O)=O)cc1

26
C9H10N6O
H 1.010 -1.281 1.811
C 0.409 0.489 0.287
H -2.061 -2.523 -0.698
H 1.936 0.533 -1.225
N -1.524 2.531 -2.752
N 2.244 2.035 0.149
H -1.428 -3.592 0.579
N -0.427 -1.792 0.372
C 1.557 0.993 -0.320
C 0.640 2.202 1.930
H 0.307 2.728 2.812
H -0.147 -2.526 2.306
N -0.811 -0.618 -1.537
H -0.563 -3.415 -0.966
O -0.779 0.640 -3.456
C -1.165 -2.898 -0.216
N -1.458 1.706 -1.663
C 1.780 2.623 1.253
C -0.308 -0.654 -0.335
C -0.996 0.578 -2.145
C -0.058 1.110 1.441
C 0.448 -2.145 1.477
H 2.345 3.474 1.609
H -0.957 0.756 1.926
N -1.146 1.968 -3.804
H 1.148 -2.922 1.164

Structure: CN(C)/C(=N/c1nnno1)c1cccnc1

36
C11H16ClF3N2O3
H 1.780 -2.534 0.619
C 1.137 -1.671 0.760
C 0.485 -1.186 -0.522
H -2.302 2.027 3.163
H 1.261 1.640 1.109
H 0.347 0.885 -2.257
C -1.082 0.277 0.831
O 1.493 -0.999 -1.568
H -0.457 -1.274 -3.045
H -3.474 1.974 1.834
H -2.075 -1.780 -2.499
C 1.378 0.785 0.453
O -1.542 0.076 -1.936
H 0.347 -1.933 1.457
C -1.028 2.795 0.978
C -2.604 1.481 2.269
Cl 1.645 -0.189 3.017
H 2.973 -0.544 1.142
N -0.568 -1.972 -1.093
H -0.693 3.303 1.884
H -1.838 3.380 0.538
C 2.396 -1.949 -1.842
H -1.261 -2.096 -0.363
C -0.449 0.874 -1.508
O -1.609 -0.769 1.198
F 2.845 -1.736 -3.074
H -0.205 2.770 0.279
H -0.843 1.879 -1.403
C -1.162 -1.270 -2.213
N -1.508 1.472 1.316
H 2.099 1.042 -0.323
F 1.932 -3.189 -1.773
C 1.901 -0.431 1.256
F 3.459 -1.883 -1.021
C 0.077 0.283 -0.192
H -2.855 0.461 2.528

Structure: CN(C)C(=O)[C@]12COCN[C@]1(OC(F)(F)F)C[C@H](Cl)C2

36
C11H16ClF3N2O3
H 1.784 -2.714 -0.029
H 3.036 -0.575 -0.006
O 0.999 -1.120 -1.802
H 1.759 1.889 -0.473
H -1.140 -0.162 -2.063
H -3.162 -0.518 2.266
C -0.558 -1.608 0.354
C -2.806 0.211 1.537
H -2.022 0.899 -0.958
F 1.942 -2.516 -3.162
H -0.540 1.593 3.551
N 2.076 -0.633 0.300
Cl -0.286 2.156 -3.299
H -2.788 -0.255 0.562
H -2.238 1.136 3.817
C 1.158 -0.147 -0.641
C -1.529 1.561 3.109
H -1.507 -1.747 0.857
F 3.190 -1.006 -2.260
C 1.345 1.238 -1.235
N -1.505 0.719 1.925
H -0.351 2.566 -1.019
H 1.993 1.237 -2.106
C 1.950 -1.261 -2.718
C -0.284 -0.160 -0.064
H -3.523 1.035 1.500
C -0.370 0.771 1.168
H -1.835 2.582 2.868
O 0.429 -1.973 1.312
C 1.726 -1.966 0.774
C -1.039 0.519 -1.222
O 0.529 1.542 1.464
F 1.773 -0.469 -3.780
H 2.403 -2.237 1.578
H -0.517 -2.267 -0.515
C -0.093 1.679 -1.589

Structure: CN(C)C(=O)[C@]12COCN[C@]1(OC(F)(F)F)C[C@@H](Cl)C2

36
C11H16ClF3N2O3
H -0.590 0.157 2.430
C -0.120 2.268 -2.317
C 1.884 -0.798 2.400
H 4.179 -0.159 1.381
H -1.526 -2.280 -2.665
H 1.950 0.125 2.977
H 2.609 -1.505 2.800
N -1.014 -0.368 -2.084
C -1.921 1.275 1.133
O -0.916 -2.361 -0.750
H 3.745 -0.281 -0.340
C -0.911 -1.627 0.447
O 1.650 -0.601 -1.184
H 3.907 -1.747 0.636
H -2.966 0.171 -0.396
C -2.210 0.951 -0.335
H -2.642 -1.532 -1.503
C -0.884 0.450 -0.905
F -1.368 2.542 -2.705
H -0.402 -2.241 1.189
O -0.049 1.598 -1.155
F 0.517 3.418 -2.145
H 0.196 1.460 1.544
Cl -1.935 3.037 1.453
C 3.589 -0.703 0.645
C -0.546 0.667 1.471
H 0.901 -1.233 2.538
C -0.200 -0.263 0.297
H -2.575 1.806 -0.891
H -1.938 -1.461 0.800
C -1.592 -1.653 -1.782
H -2.697 0.879 1.780
H -0.066 -0.529 -2.416
F 0.472 1.627 -3.325
N 2.184 -0.588 0.997
C 1.284 -0.500 -0.020

Structure: CN(C)C(=O)[C@]12COCN[C@@]1(OC(F)(F)F)C[C@H](Cl)C2